Calculated conformers (gas phase, atoms numbered as in the SMILES, hydrogens last, ±0.4 kJ/mol):

NCc1cccc(S(=O)(=O)NCC=O)c1

| conformer | shape | relative energy (kJ/mol) |
| --- | --- | --- |
| 1 | H16-N1-C2-C3 62°; N1-C2-C3-C4 -91°; C6-C7-S8-O9 -2°; C7-S8-N11-C12 -57°; S8-N11-C12-C13 107° | 0.0 |
| 2 | H16-N1-C2-C3 -70°; N1-C2-C3-C4 168°; C6-C7-S8-O9 -24°; C7-S8-N11-C12 62°; S8-N11-C12-C13 -100° | 1.5 |
| 3 | H16-N1-C2-C3 -56°; N1-C2-C3-C4 95°; C6-C7-S8-O9 -16°; C7-S8-N11-C12 -60°; S8-N11-C12-C13 102° | 2.4 |
| 4 | H16-N1-C2-C3 57°; N1-C2-C3-C4 -93°; C6-C7-S8-O9 11°; C7-S8-N11-C12 61°; S8-N11-C12-C13 -135° | 3.3 |
| 5 | H16-N1-C2-C3 59°; N1-C2-C3-C4 89°; C6-C7-S8-O9 -169°; C7-S8-N11-C12 90°; S8-N11-C12-C13 150° | 6.3 |

c1ccc(CCC[C@@H]2CO2)cc1

| conformer | shape | relative energy (kJ/mol) |
| --- | --- | --- |
| 1 | C3-C4-C5-C6 102°; C4-C5-C6-C7 -65°; C5-C6-C7-C8 -68°; C6-C7-C8-C9 151° | 0.0 |
| 2 | C3-C4-C5-C6 106°; C4-C5-C6-C7 -61°; C5-C6-C7-C8 -177°; C6-C7-C8-C9 143° | 2.4 |
| 3 | C3-C4-C5-C6 -108°; C4-C5-C6-C7 61°; C5-C6-C7-C8 179°; C6-C7-C8-C9 142° | 3.2 |
| 4 | C3-C4-C5-C6 93°; C4-C5-C6-C7 -177°; C5-C6-C7-C8 -178°; C6-C7-C8-C9 145° | 3.6 |
| 5 | C3-C4-C5-C6 -75°; C4-C5-C6-C7 -63°; C5-C6-C7-C8 -179°; C6-C7-C8-C9 -94° | 4.0 |